# Conformers (computed, isolated molecules, atoms numbered as in the SMILES, hydrogens last, machine-learned potential, ±0.4 kJ/mol)

## CSc1nc(C=O)c[nH]1

conformer: shape | energy above the lowest (kJ/mol)
1: C1-S2-C3-N4 0°; N4-C5-C6-O7 -180° | 0.00
2: C1-S2-C3-N4 -1°; N4-C5-C6-O7 0° | 8.92

## CC(F)(F)[C@@H]1C[C@@](B(O)O)([Si](C)(C)CC(F)(F)F)[C@@H]1F

1: C1-C2-C5-C6 173°; C6-C7-B8-O9 -135°; C7-B8-O9-H27 14°; C7-B8-O10-H28 -180°; C6-C7-Si11-C12 175° | 0.00
2: C1-C2-C5-C6 173°; C6-C7-B8-O9 48°; C7-B8-O9-H27 179°; C7-B8-O10-H28 14°; C6-C7-Si11-C12 162° | 4.26
3: C1-C2-C5-C6 52°; C6-C7-B8-O9 48°; C7-B8-O9-H27 -1°; C7-B8-O10-H28 12°; C6-C7-Si11-C12 167° | 11.26

## CC(F)(F)[C@@H]1C[C@](B(O)O)([Si](C)(C)CC(F)(F)F)[C@@H]1F

1: C1-C2-C5-C6 168°; C6-C7-B8-O9 140°; C7-B8-O9-H27 178°; C7-B8-O10-H28 -1°; C6-C7-Si11-C12 79° | 0.00
2: C1-C2-C5-C6 169°; C6-C7-B8-O9 141°; C7-B8-O9-H27 179°; C7-B8-O10-H28 2°; C6-C7-Si11-C12 -43° | 2.64
3: C1-C2-C5-C6 -72°; C6-C7-B8-O9 -7°; C7-B8-O9-H27 -179°; C7-B8-O10-H28 -177°; C6-C7-Si11-C12 -174° | 23.90

## CC(F)(F)[C@@H]1C[C@](B(O)O)([Si](C)(C)CC(F)(F)F)[C@H]1F

1: C1-C2-C5-C6 174°; C6-C7-B8-O9 -53°; C7-B8-O9-H27 2°; C7-B8-O10-H28 -10°; C6-C7-Si11-C12 -164° | 0.00
2: C1-C2-C5-C6 -70°; C6-C7-B8-O9 -52°; C7-B8-O9-H27 1°; C7-B8-O10-H28 -11°; C6-C7-Si11-C12 -51° | 9.95
3: C1-C2-C5-C6 -68°; C6-C7-B8-O9 10°; C7-B8-O9-H27 178°; C7-B8-O10-H28 -175°; C6-C7-Si11-C12 -153° | 17.10
4: C1-C2-C5-C6 -68°; C6-C7-B8-O9 -170°; C7-B8-O9-H27 -176°; C7-B8-O10-H28 179°; C6-C7-Si11-C12 83° | 18.32
5: C1-C2-C5-C6 172°; C6-C7-B8-O9 -167°; C7-B8-O9-H27 -176°; C7-B8-O10-H28 178°; C6-C7-Si11-C12 -167° | 19.44

## CN[C@@H]1OCC[C@@]1(C#N)C(=O)NC(=O)Oc1cncnn1

1: C1-N2-C3-O4 -69°; C6-C7-C10-O11 -15°; C7-C10-N12-C13 179°; C10-N12-C13-O14 -4°; N12-C13-O15-C16 -179°; hydrogen bond N12-H···N2 2.05 Å | 0.00
2: C1-N2-C3-O4 -67°; C6-C7-C10-O11 6°; C7-C10-N12-C13 -9°; C10-N12-C13-O14 -9°; N12-C13-O15-C16 180° | 8.80
3: C1-N2-C3-O4 34°; C6-C7-C10-O11 -11°; C7-C10-N12-C13 178°; C10-N12-C13-O14 -5°; N12-C13-O15-C16 -179°; hydrogen bond N12-H···N2 2.08 Å | 12.74
4: C1-N2-C3-O4 -70°; C6-C7-C10-O11 -111°; C7-C10-N12-C13 -171°; C10-N12-C13-O14 3°; N12-C13-O15-C16 -175°; hydrogen bond N12-H···O4 1.94 Å | 16.92

## CN[C@@H]1OCC[C@]1(C#N)C(=O)NC(=O)Oc1cncnn1

1: C1-N2-C3-O4 -75°; C6-C7-C10-O11 -14°; C7-C10-N12-C13 169°; C10-N12-C13-O14 171°; N12-C13-O15-C16 -60°; hydrogen bond N2-H···N21 2.25 Å | 0.00
2: C1-N2-C3-O4 -64°; C6-C7-C10-O11 -36°; C7-C10-N12-C13 172°; C10-N12-C13-O14 2°; N12-C13-O15-C16 -180° | 6.22
3: C1-N2-C3-O4 -142°; C6-C7-C10-O11 24°; C7-C10-N12-C13 -178°; C10-N12-C13-O14 8°; N12-C13-O15-C16 179°; hydrogen bond N12-H···N2 1.85 Å | 9.66
4: C1-N2-C3-O4 -151°; C6-C7-C10-O11 28°; C7-C10-N12-C13 -174°; C10-N12-C13-O14 12°; N12-C13-O15-C16 -177°; hydrogen bond N12-H···N2 1.82 Å | 10.49
5: C1-N2-C3-O4 -59°; C6-C7-C10-O11 40°; C7-C10-N12-C13 178°; C10-N12-C13-O14 2°; N12-C13-O15-C16 178°; hydrogen bond N12-H···N2 1.83 Å | 13.84